Electron affinities of radicals (calculated, isolated molecules, 298.15 K, from a machine-learned potential, ±3 kJ/mol)

| radical | anion | electron affinity (kJ/mol) |
| --- | --- | --- |
| COC([CH]C#N)(Cc1ccc(C#N)cc1)OC | COC([CH-]C#N)(Cc1ccc(C#N)cc1)OC | 227.9 |